Enthalpies of homolysis, calculated (isolated molecules, 298.15 K, ±0.5 kcal/mol):

N#CCC1CCC(=O)N1

bond: radicals formed | enthalpy of homolysis (kcal/mol)
- C-C: [C]#N + [CH2]C1CCC(=O)N1 | 120.1
- N-H: N#CCC1CCC(=O)[N]1 + [H] | 108.4
- C-H: N#CCC1[CH]CC(=O)N1 + [H] | 98.6
- C-H: N#CCC1C[CH]C(=O)N1 + [H] | 95.4
- C-H: N#C[CH]C1CCC(=O)N1 + [H] | 93.8
- C-H: N#CC[C]1CCC(=O)N1 + [H] | 93.0
- C-C: [CH2]C#N + O=C1CC[CH]N1 | 76.8

NC(=O)C1CCC(=O)N1

- N-H: [NH]C(=O)C1CCC(=O)N1 + [H] | 113.2
- N-H: NC(=O)C1CCC(=O)[N]1 + [H] | 106.6
- C-N: [NH2] + O=[C]C1CCC(=O)N1 | 100.4
- C-H: NC(=O)C1[CH]CC(=O)N1 + [H] | 98.0
- C-H: NC(=O)C1C[CH]C(=O)N1 + [H] | 95.0
- C-H: NC(=O)[C]1CCC(=O)N1 + [H] | 83.5
- C-C: N[C]=O + O=C1CC[CH]N1 | 81.0